# Conformers of CC(=O)OCC(=O)/C=C/CC(=O)O (computed, isolated molecules, atoms numbered as in the SMILES, hydrogens last, from a machine-learned potential, ±0.4 kJ/mol)

| conformer | shape | ΔE (kJ/mol) |
| --- | --- | --- |
| 1 | C1-C2-O4-C5 171°; C2-O4-C5-C6 -74°; O4-C5-C6-O7 -1°; C5-C6-C8-C9 -1°; C8-C9-C10-C11 -132° | 0.0 |
| 2 | C1-C2-O4-C5 172°; C2-O4-C5-C6 -75°; O4-C5-C6-O7 1°; C5-C6-C8-C9 2°; C8-C9-C10-C11 135° | 1.1 |
| 3 | C1-C2-O4-C5 172°; C2-O4-C5-C6 -74°; O4-C5-C6-O7 -1°; C5-C6-C8-C9 -177°; C8-C9-C10-C11 -132° | 3.9 |
| 4 | C1-C2-O4-C5 172°; C2-O4-C5-C6 -75°; O4-C5-C6-O7 1°; C5-C6-C8-C9 -179°; C8-C9-C10-C11 2° | 4.3 |